**Calculated isomers of CH3BrN2 (isolated molecules, 298.15 K, machine-learned potential, ±0.6 kJ/mol)**

isomer: enthalpy above the lowest of these (kJ/mol)
N/N=C/Br: 26.8
N/N=C\Br: 0.0